Calculated positions (Å), relaxed positions (Å), forces (eV/Å, ±0.009) and work on the way back, half of force times distance (eV), distorted molecules. Atoms in the order of the SMILES, hydrogens last

## COC(=O)CN(C=O)CCF

21
positions, relaxed positions, forces, work
C -2.170 -1.014 -2.851 -2.185 -0.955 -2.868 -2.341 3.933 -0.741 0.140
O -1.600 0.084 -2.050 -1.552 0.066 -2.084 0.305 -1.504 -0.202 0.024
C -0.567 -0.388 -1.269 -0.607 -0.382 -1.250 -3.825 5.668 -1.322 0.081
O -0.286 -1.477 -1.163 -0.281 -1.533 -1.144 2.072 -6.914 0.438 0.203
C -0.046 0.741 -0.541 -0.022 0.774 -0.461 1.121 -0.075 5.147 0.218
N 0.973 0.293 0.531 0.997 0.357 0.459 0.733 3.351 -5.974 0.331
C 2.263 0.622 0.249 2.306 0.629 0.232 2.346 -1.247 2.161 0.028
O 3.234 0.297 1.001 3.212 0.314 0.977 -2.500 0.969 -1.903 0.059
C 0.665 -0.417 1.635 0.638 -0.401 1.644 -2.620 0.804 3.091 0.056
C 0.492 0.530 2.890 0.436 0.489 2.843 -2.371 -2.765 -2.494 0.182
F -0.624 1.290 2.582 -0.647 1.335 2.612 -0.503 0.520 0.329 0.022
H -2.697 -1.720 -2.269 -2.704 -1.656 -2.220 -0.133 -0.790 0.854 -0.004
H -1.400 -1.422 -3.434 -1.446 -1.492 -3.456 0.695 -0.682 -0.921 0.018
H -2.989 -0.419 -3.453 -2.886 -0.436 -3.510 1.825 -1.460 0.754 0.085
H -0.799 1.302 0.031 -0.833 1.281 0.063 -0.179 -0.402 -0.526 -0.001
H 0.416 1.420 -1.157 0.397 1.490 -1.167 1.171 1.490 -1.460 0.048
H 2.432 1.176 -0.693 2.470 1.178 -0.707 -0.204 -0.173 0.335 -0.006
H 1.448 -1.025 1.846 1.447 -1.099 1.857 2.303 -2.171 0.662 0.083
H -0.233 -1.010 1.434 -0.265 -0.969 1.434 0.046 0.128 0.491 0.002
H 1.277 1.184 3.005 1.312 1.111 3.018 1.964 1.122 0.481 -0.003
H 0.256 -0.129 3.704 0.213 -0.100 3.730 0.094 0.198 0.804 0.011

Sum of the work: 1.576 eV. Energy above the relaxed shape: 1.565 eV

## C=C/C=C(/C(=O)[SiH3])c1ccc(F)cc1

25
positions, relaxed positions, forces, work
C 0.269 -2.284 -2.974 0.242 -2.192 -2.855 -1.147 10.949 10.905 1.168
C 0.090 -1.153 -1.998 0.050 -1.227 -1.945 0.582 -5.915 -3.695 0.109
C 0.173 -1.454 -0.606 0.202 -1.468 -0.524 -0.702 2.326 1.947 0.053
C -0.017 -0.499 0.418 0.079 -0.554 0.466 2.319 -2.008 0.004 0.167
C 0.214 -1.024 1.881 0.169 -1.032 1.873 -2.241 0.170 -1.813 0.057
O -0.069 -0.324 2.832 -0.012 -0.271 2.812 0.373 0.863 0.499 0.029
Si 0.429 -2.851 2.328 0.554 -2.868 2.313 4.453 -0.143 0.502 0.276
C -0.122 0.977 0.238 -0.139 0.887 0.224 -6.996 -5.107 5.259 0.252
C 0.708 1.649 -0.447 0.739 1.605 -0.590 6.224 -0.185 -5.672 0.506
C 0.587 2.941 -0.924 0.551 2.962 -0.827 -2.782 -1.601 3.199 0.188
C -0.452 3.518 -0.376 -0.529 3.588 -0.235 -5.157 2.676 2.468 0.466
F -0.719 4.887 -0.651 -0.722 4.898 -0.460 0.320 -2.202 0.523 0.037
C -1.488 2.857 0.551 -1.416 2.914 0.586 -0.422 1.451 1.505 0.052
C -1.432 1.494 0.942 -1.208 1.562 0.819 23.380 15.820 -19.517 4.357
H 0.454 -2.957 -2.409 0.538 -3.189 -2.557 2.569 -9.577 5.312 0.826
H 0.154 -2.174 -3.841 0.107 -2.005 -3.909 -1.495 1.148 -12.400 0.554
H -0.285 -0.326 -2.469 -0.247 -0.235 -2.259 -0.566 2.649 -0.171 0.092
H 0.291 -2.490 -0.280 0.411 -2.499 -0.252 0.207 0.231 -0.363 0.006
H 1.766 -3.293 1.556 1.802 -3.322 1.667 -1.263 0.384 0.781 0.015
H 0.925 -2.902 3.843 0.685 -2.912 3.775 -1.158 -0.079 -1.561 0.192
H -0.471 -3.760 1.718 -0.547 -3.742 1.862 -1.235 -0.606 0.046 0.045
H 1.578 1.107 -1.049 1.587 1.100 -1.032 -1.757 0.558 1.874 0.006
H 1.211 3.444 -1.472 1.227 3.529 -1.450 3.454 2.281 -3.049 0.091
H -2.250 3.572 1.177 -2.241 3.446 1.033 1.830 -1.561 -2.203 0.265
H -1.982 1.159 1.381 -1.883 1.025 1.469 -18.792 -12.522 15.619 0.596

Sum of the work: 10.406 eV. Energy above the relaxed shape: 9.590 eV

## OCC[C@@H]1N[C@H]1c1ccc(C(F)(F)F)cc1

28
positions, relaxed positions, forces, work
O -1.605 2.954 0.357 -1.503 2.946 0.618 1.862 7.640 3.495 0.520
C -0.763 3.176 1.832 -0.841 3.135 1.859 -3.497 -3.527 0.886 0.221
C 0.613 2.647 1.693 0.652 2.853 1.773 0.269 17.885 4.884 2.043
C 0.869 1.471 1.310 0.923 1.422 1.404 -1.417 -9.296 9.400 0.631
N 2.176 1.040 1.018 2.216 1.012 0.856 0.547 -4.248 1.309 -0.036
C 1.176 1.186 0.101 1.042 1.033 -0.029 -1.649 -8.110 -10.889 1.439
C 0.593 -0.234 -0.368 0.528 -0.267 -0.520 -0.519 -1.714 -1.867 0.187
C 0.908 -1.536 0.125 0.937 -1.470 0.058 -1.210 0.823 -0.620 0.030
C 0.283 -2.787 -0.285 0.405 -2.672 -0.382 1.280 2.683 -1.059 0.284
C -0.675 -2.718 -1.435 -0.540 -2.682 -1.404 4.092 3.072 2.664 0.373
C -1.150 -4.022 -1.749 -1.139 -3.987 -1.831 -0.405 1.530 -6.766 0.302
F -1.961 -3.864 -3.088 -1.736 -3.905 -3.023 2.578 -0.423 1.171 0.337
F -0.149 -4.901 -1.932 -0.220 -4.956 -1.910 -1.836 0.033 0.396 0.069
F -2.149 -4.339 -1.100 -2.068 -4.412 -0.960 -2.304 -3.025 4.001 0.297
C -0.906 -1.427 -2.112 -0.950 -1.493 -1.992 2.599 -4.412 5.394 0.412
C -0.237 -0.372 -1.469 -0.411 -0.290 -1.550 -3.363 4.933 -3.984 0.656
H -1.565 2.090 0.420 -1.471 2.012 0.402 -0.092 -6.998 0.024 0.268
H -1.202 2.383 2.639 -1.293 2.510 2.635 -0.089 1.595 -2.079 0.109
H -0.911 4.130 2.390 -1.011 4.174 2.130 0.199 -0.327 -1.603 0.191
H 1.117 3.117 2.707 1.112 3.082 2.738 -1.020 -1.967 -1.593 0.012
H 1.057 3.643 1.094 1.100 3.512 1.024 -0.219 -2.944 0.168 0.182
H 0.467 0.577 2.188 0.499 0.677 2.071 0.211 2.395 -2.933 0.295
H 2.754 1.734 0.884 2.785 1.833 0.678 4.065 4.584 -0.270 0.318
H 1.179 1.832 -0.726 0.967 1.852 -0.734 0.094 1.164 -0.587 0.004
H 1.693 -1.335 0.793 1.685 -1.448 0.838 1.159 -1.425 1.506 0.110
H 0.843 -3.677 0.139 0.729 -3.604 0.060 -1.534 0.769 -0.789 0.147
H -1.675 -1.588 -2.775 -1.676 -1.504 -2.791 -1.279 1.179 -2.039 0.066
H -0.640 0.625 -2.073 -0.720 0.639 -2.014 1.476 -1.870 1.781 -0.020

Sum of the work: 9.448 eV. Energy above the relaxed shape: 9.860 eV

## CS(=O)(=O)/C=N\C(=O)CCN

21
positions, relaxed positions, forces, work
C 1.305 -2.340 -0.980 1.305 -2.340 -0.980 0.224 -0.012 0.036 0.000
S 1.089 -1.780 0.675 1.089 -1.780 0.675 9.703 -2.731 -1.270 0.000
O 1.719 -2.698 1.574 1.719 -2.698 1.574 0.112 0.029 -0.073 0.000
O -0.172 -1.425 0.835 -0.282 -1.394 0.848 -10.249 2.827 1.371 0.616
C 2.072 -0.262 0.736 2.072 -0.262 0.736 0.209 -0.232 0.017 0.000
N 1.664 0.863 0.348 1.664 0.863 0.348 -0.095 0.096 0.004 0.000
C 0.410 1.066 -0.286 0.410 1.066 -0.286 0.123 0.004 -0.052 0.000
O 0.273 0.785 -1.453 0.273 0.785 -1.453 -0.046 0.005 0.031 0.000
C -0.600 1.778 0.568 -0.600 1.778 0.568 -0.042 -0.027 -0.042 0.000
C -1.957 1.910 -0.121 -1.957 1.910 -0.121 0.040 0.004 0.001 0.000
N -2.646 0.660 -0.397 -2.646 0.660 -0.397 0.014 -0.020 0.021 0.000
H 0.720 -3.255 -1.059 0.720 -3.255 -1.059 0.005 -0.007 -0.004 0.000
H 2.359 -2.550 -1.146 2.359 -2.550 -1.146 -0.020 -0.021 -0.070 0.000
H 0.933 -1.570 -1.653 0.933 -1.570 -1.653 0.013 -0.019 0.008 0.000
H 3.056 -0.391 1.178 3.056 -0.391 1.178 0.040 0.074 -0.009 0.000
H -0.183 2.759 0.809 -0.183 2.759 0.809 0.007 0.007 0.014 0.000
H -0.687 1.231 1.509 -0.687 1.231 1.509 -0.004 0.011 0.011 0.000
H -1.828 2.441 -1.063 -1.828 2.441 -1.063 -0.005 -0.009 0.013 0.000
H -2.597 2.528 0.508 -2.597 2.528 0.508 -0.015 0.012 0.009 0.000
H -2.094 0.109 -1.040 -2.094 0.109 -1.040 0.005 -0.001 -0.028 0.000
H -2.726 0.109 0.448 -2.726 0.109 0.448 -0.019 0.009 0.007 0.000

Sum of the work: 0.616 eV. Energy above the relaxed shape: 0.540 eV